# Electron affinities of radicals (computed, isolated molecules, 298.15 K, from a machine-learned potential, ±0.017 eV)

radical: anion | electron affinity (eV)
[C]#CC(C)C: [C-]#CC(C)C | 2.858